# Calculated bond strengths of CC1CCCCC1Cl (isolated molecules, 298.15 K, ±0.5 kcal/mol)

bond,radicals formed,bond dissociation enthalpy (kcal/mol)
C-H,[CH2]C1CCCCC1Cl + hydrogen atom ([H]),101.9
C-H,CC1C[CH]CCC1Cl + hydrogen atom ([H]),99.3
C-H,CC1CC[CH]CC1Cl + hydrogen atom ([H]),99.1
C-H,CC1[CH]CCCC1Cl + hydrogen atom ([H]),99.1
C-H,CC1CCC[CH]C1Cl + hydrogen atom ([H]),98.5
C-H,CC1CCCC[C]1Cl + hydrogen atom ([H]),97.1
C-H,C[C]1CCCCC1Cl + hydrogen atom ([H]),95.3
C-C,methyl radical ([CH3]) + ClC1[CH]CCCC1,88.4
C-Cl,CC1[CH]CCCC1 + chlorine atom ([Cl]),86.4